# Conformers (computed, gas phase, atoms numbered as in the SMILES, hydrogens last, ±0.4 kJ/mol)

## CC(=O)N[C@@H]1CCC[C@@]23CCOC[C@@H]2CCC[C@H]13

| conformer | shape | relative energy (kJ/mol) |
| --- | --- | --- |
| 1 | C1-C2-N4-C5 -178°; C2-N4-C5-C6 -134° | 0.0 |
| 2 | C1-C2-N4-C5 177°; C2-N4-C5-C6 -130° | 0.0 |
| 3 | C1-C2-N4-C5 -179°; C2-N4-C5-C6 -134° | 2.7 |
| 4 | C1-C2-N4-C5 178°; C2-N4-C5-C6 -83° | 3.5 |
| 5 | C1-C2-N4-C5 -180°; C2-N4-C5-C6 -136° | 3.7 |

## COCNC(=O)NCc1ccccc1

| conformer | shape | relative energy (kJ/mol) |
| --- | --- | --- |
| 1 | C1-O2-C3-N4 -71°; O2-C3-N4-C5 94°; C3-N4-C5-O6 10°; N4-C5-N7-C8 -167°; C5-N7-C8-C9 86° | 0.0 |
| 2 | C1-O2-C3-N4 66°; O2-C3-N4-C5 75°; C3-N4-C5-O6 161°; N4-C5-N7-C8 -174°; C5-N7-C8-C9 -157°; hydrogen bond N7-H···O2 2.19 Å | 1.6 |
| 3 | C1-O2-C3-N4 -67°; O2-C3-N4-C5 -74°; C3-N4-C5-O6 -161°; N4-C5-N7-C8 172°; C5-N7-C8-C9 172°; hydrogen bond N7-H···O2 2.19 Å | 1.7 |
| 4 | C1-O2-C3-N4 -178°; O2-C3-N4-C5 70°; C3-N4-C5-O6 172°; N4-C5-N7-C8 -175°; C5-N7-C8-C9 89°; hydrogen bond N7-H···O2 2.20 Å | 4.9 |
| 5 | C1-O2-C3-N4 -176°; O2-C3-N4-C5 70°; C3-N4-C5-O6 173°; N4-C5-N7-C8 -176°; C5-N7-C8-C9 -175°; hydrogen bond N7-H···O2 2.21 Å | 7.5 |